A relaxed molecule, calculated positions (Å). Atoms in the order of the SMILES, hydrogens last

COC[C@@H]1C[C@@H]1c1ccc(N)cc1

Aromatic bonds: C7:C8, C7:C13, C8:C9, C9:C10, C10:C12, C12:C13

Angles: C1–O2–C3 111°, O2–C3–C4 109°, C3–C4–C5 119°, C3–C4–C6 120°, C5–C4–C6 60°, C4–C5–C6 60°, C4–C6–C5 60°, C4–C6–C7 121°, C5–C6–C7 120°, C6–C7–C8 122°, C6–C7–C13 121°, C8–C7–C13 118°, C7–C8–C9 121°, C8–C9–C10 120°, C9–C10–N11 121°, C9–C10–C12 119°, N11–C10–C12 121°, C10–C12–C13 121°, C7–C13–C12 121°

atom x y z
C1 0.146 -2.373 2.354
O2 -0.200 -2.441 0.991
C3 0.893 -2.089 0.166
C4 0.436 -2.063 -1.255
C5 1.214 -1.245 -2.248
C6 -0.161 -0.801 -1.829
C7 -0.335 0.418 -0.988
C8 0.402 1.576 -1.223
C9 0.220 2.720 -0.454
C10 -0.715 2.733 0.580
N11 -0.859 3.857 1.400
C12 -1.458 1.575 0.824
C13 -1.269 0.439 0.049
H14 0.969 -3.056 2.590
H15 0.445 -1.356 2.632
H16 -0.729 -2.659 2.929
H17 1.277 -1.102 0.454
H18 1.704 -2.817 0.300
H19 0.015 -2.994 -1.609
H20 2.047 -0.675 -1.861
H21 1.353 -1.638 -3.243
H22 -0.945 -0.967 -2.558
H23 1.130 1.588 -2.024
H24 0.806 3.608 -0.656
H25 -0.606 4.722 0.952
H26 -1.765 3.931 1.833
H27 -2.179 1.566 1.631
H28 -1.837 -0.456 0.264